Torsional energies (calculated, isolated molecules, the rest relaxed at each angle, atoms numbered as in the SMILES, hydrogens last, machine-learned potential, ±0.4 kJ/mol)

O=Cc1ccc(Cl)cc1:

{"o1_c2_c3_c4_angle_degrees": 0, "energy_kj_per_mol": 0}
{"o1_c2_c3_c4_angle_degrees": 30, "energy_kj_per_mol": 7}
{"o1_c2_c3_c4_angle_degrees": 60, "energy_kj_per_mol": 23}
{"o1_c2_c3_c4_angle_degrees": 90, "energy_kj_per_mol": 33}
{"o1_c2_c3_c4_angle_degrees": 120, "energy_kj_per_mol": 22}
{"o1_c2_c3_c4_angle_degrees": 150, "energy_kj_per_mol": 6}
{"o1_c2_c3_c4_angle_degrees": 180, "energy_kj_per_mol": 0}
{"o1_c2_c3_c4_angle_degrees": 210, "energy_kj_per_mol": 6}
{"o1_c2_c3_c4_angle_degrees": 240, "energy_kj_per_mol": 22}
{"o1_c2_c3_c4_angle_degrees": 270, "energy_kj_per_mol": 33}
{"o1_c2_c3_c4_angle_degrees": 300, "energy_kj_per_mol": 23}
{"o1_c2_c3_c4_angle_degrees": 330, "energy_kj_per_mol": 7}

CC(=S)c1ccc(C)cc1:

{"c1_c2_c4_c5_angle_degrees": 0, "energy_kj_per_mol": 0}
{"c1_c2_c4_c5_angle_degrees": 30, "energy_kj_per_mol": 3}
{"c1_c2_c4_c5_angle_degrees": 60, "energy_kj_per_mol": 12}
{"c1_c2_c4_c5_angle_degrees": 90, "energy_kj_per_mol": 21}
{"c1_c2_c4_c5_angle_degrees": 120, "energy_kj_per_mol": 12}
{"c1_c2_c4_c5_angle_degrees": 150, "energy_kj_per_mol": 3}
{"c1_c2_c4_c5_angle_degrees": 180, "energy_kj_per_mol": 0}
{"c1_c2_c4_c5_angle_degrees": 210, "energy_kj_per_mol": 3}
{"c1_c2_c4_c5_angle_degrees": 240, "energy_kj_per_mol": 12}
{"c1_c2_c4_c5_angle_degrees": 270, "energy_kj_per_mol": 21}
{"c1_c2_c4_c5_angle_degrees": 300, "energy_kj_per_mol": 12}
{"c1_c2_c4_c5_angle_degrees": 330, "energy_kj_per_mol": 3}

CP(C)[C@@H]1CCC=C[C@@H]1C=O:

{"c8_c9_c10_o11_angle_degrees": 0, "energy_kj_per_mol": 7}
{"c8_c9_c10_o11_angle_degrees": 30, "energy_kj_per_mol": 9}
{"c8_c9_c10_o11_angle_degrees": 60, "energy_kj_per_mol": 7}
{"c8_c9_c10_o11_angle_degrees": 90, "energy_kj_per_mol": 1}
{"c8_c9_c10_o11_angle_degrees": 120, "energy_kj_per_mol": 1}
{"c8_c9_c10_o11_angle_degrees": 150, "energy_kj_per_mol": 7}
{"c8_c9_c10_o11_angle_degrees": 180, "energy_kj_per_mol": 12}
{"c8_c9_c10_o11_angle_degrees": 210, "energy_kj_per_mol": 12}
{"c8_c9_c10_o11_angle_degrees": 240, "energy_kj_per_mol": 10}
{"c8_c9_c10_o11_angle_degrees": 270, "energy_kj_per_mol": 13}
{"c8_c9_c10_o11_angle_degrees": 300, "energy_kj_per_mol": 13}
{"c8_c9_c10_o11_angle_degrees": 330, "energy_kj_per_mol": 8}

C=C(C)[C@@H]1C=COC1:

{"c1_c2_c4_c5_angle_degrees": 0, "energy_kj_per_mol": 4}
{"c1_c2_c4_c5_angle_degrees": 30, "energy_kj_per_mol": 4}
{"c1_c2_c4_c5_angle_degrees": 60, "energy_kj_per_mol": 9}
{"c1_c2_c4_c5_angle_degrees": 90, "energy_kj_per_mol": 7}
{"c1_c2_c4_c5_angle_degrees": 120, "energy_kj_per_mol": 8}
{"c1_c2_c4_c5_angle_degrees": 150, "energy_kj_per_mol": 12}
{"c1_c2_c4_c5_angle_degrees": 180, "energy_kj_per_mol": 13}
{"c1_c2_c4_c5_angle_degrees": 210, "energy_kj_per_mol": 4}
{"c1_c2_c4_c5_angle_degrees": 240, "energy_kj_per_mol": 0}
{"c1_c2_c4_c5_angle_degrees": 270, "energy_kj_per_mol": 6}
{"c1_c2_c4_c5_angle_degrees": 300, "energy_kj_per_mol": 17}
{"c1_c2_c4_c5_angle_degrees": 330, "energy_kj_per_mol": 13}